Vibrations of NC(=O)[C@H](CC=O)CC1CCC1, C9H15NO2 (calculated, gas phase, harmonic):

Frequencies (harmonic, cm-1): 32, 50, 62, 96, 133, 141, 154, 204, 242, 276, 304, 345, 422, 492, 504, 583, 603, 664, 698, 700, 768, 775, 806, 848, 887, 905, 933, 939, 960, 973, 1030, 1054, 1076, 1103, 1118, 1139, 1170, 1187, 1217, 1222, 1257, 1262, 1270, 1281, 1292, 1296, 1309, 1357, 1387, 1407, 1420, 1433, 1451, 1477, 1483, 1489, 1515, 1636, 1763, 1773, 2946, 3017, 3020, 3054, 3058, 3059, 3066, 3071, 3077, 3086, 3107, 3114, 3132, 3572, 3703
Zero-point energy: 6.351 eV
Entropy at 298.15 K (vibrations below 60 cm^-1 counted as 60): 469.5 J/(mol K)
Rotational constants (GHz): 1.525, 0.531, 0.482